Reaction enthalpies from bond strengths (computed, isolated molecules, 298.15 K, bond dissociation enthalpies in kJ/mol, from a machine-learned potential, ±2 kJ/mol)

N#CCNC(=O)NCN + hydrogen peroxide (OO) -> N#CCO + NCNC(=O)NO
Broken: C-N in N#CCNC(=O)NCN 338.5, O-O in hydrogen peroxide (OO) 209.5
Formed: C-O in N#CCO 348.4, N-O in NCNC(=O)NO 278.3
ΔH = 548.0 - 626.7 = -78.7 kJ/mol

CCCC=CC(N)=O + chloromethane (CCl) -> CCC=CC(N)=O + chloroethane (CCCl)
Broken: C-C in CCCC=CC(N)=O 304.0, C-Cl in chloromethane (CCl) 349.7
Formed: C-C in CCC=CC(N)=O 308.0, C-Cl in chloroethane (CCCl) 354.2
ΔH = 653.7 - 662.2 = -8.5 kJ/mol